# Calculated geometry and vibrations (isolated molecules, Å, at the energy minimum)

## O=CC(=O)/C=C/[C@@H](O)CO, C6H8O4

18
C6H8O4
O -2.1911 2.6387 0.5213
C 2.5711 -2.5020 -1.1320
H -0.7949 -1.1961 0.8584
O 3.3235 -1.6613 -1.5539
H -2.9337 2.9448 0.0002
C 1.2847 -2.1743 -0.3831
H 0.0403 2.7635 0.3695
C 0.9755 -0.7531 -0.1560
C -1.8980 1.2934 0.1683
C -0.5451 0.9906 0.7881
H 1.6689 -0.0125 -0.5250
O 0.5961 -3.1099 -0.0234
H -1.8272 1.1771 -0.9154
C -0.1363 -0.4115 0.5006
O 0.4264 1.8853 0.3000
H 2.7453 -3.5832 -1.2534
H -0.6519 1.1025 1.8756
H -2.6535 0.6082 0.5602

Vibrational wavenumbers, cm⁻¹: 32, 86, 89, 107, 143, 154, 241, 250, 256, 286, 411, 433, 500, 519, 569, 633, 682, 845, 902, 911, 1000, 1009, 1024, 1062, 1096, 1163, 1193, 1225, 1257, 1273, 1311, 1335, 1364, 1376, 1432, 1456, 1514, 1689, 1735, 1771, 2977, 2980, 3024, 3078, 3160, 3226, 3812, 3868
Zero-point energy: 86.4 kcal/mol
Entropy at 298.15 K (vibrations below 60 cm^-1 counted as 60): 434.9 J/(mol K)
Rotational constants (GHz): 3.118, 0.545, 0.483

## O=CC(=O)/C=C\CO, C5H6O3

14
C5H6O3
C 0.2322 -1.3131 -1.4147
C 0.3035 1.7243 1.9750
H -1.3518 0.1194 -2.0234
H 1.0529 1.5806 2.7694
C 0.2444 0.5668 0.9829
H 1.2788 -1.0010 -1.3439
O -0.4099 2.6916 1.9053
O 0.9606 -0.3933 1.2211
O -0.0467 -2.3535 -0.5022
H 0.0714 -1.7243 -2.4077
C -0.6606 0.7089 -0.1581
C -0.6563 -0.1086 -1.2244
H 0.3078 -2.0573 0.3433
H -1.3262 1.5593 -0.1223

Vibrational wavenumbers, cm⁻¹: 44, 98, 145, 176, 205, 278, 350, 472, 553, 570, 630, 699, 766, 870, 923, 1008, 1016, 1046, 1092, 1200, 1236, 1260, 1365, 1386, 1438, 1455, 1504, 1657, 1719, 1774, 2983, 3018, 3119, 3165, 3207, 3771
Zero-point energy: 66.0 kcal/mol
Entropy at 298.15 K (vibrations below 60 cm^-1 counted as 60): 376.2 J/(mol K)
Rotational constants (GHz): 4.950, 1.198, 1.009

## O=C[C@@H](O)/C=C/C(=O)C(F)(F)F, C6H5F3O3

17
C6H5F3O3
C 1.1117 -2.9031 0.3063
H -2.1574 1.4261 -1.5132
C 0.0253 0.7116 0.4915
O 2.0955 -1.0172 1.3757
H -1.4791 2.1228 0.9268
O -0.8913 2.9729 -1.9173
C 1.1766 -1.4150 0.7043
H 0.3522 3.3217 -0.3681
F 1.0825 -3.0167 -1.0258
F 2.1419 -3.5853 0.7644
H -0.7215 -1.0530 -0.3818
F -0.0104 -3.4510 0.7842
H 0.8186 1.1403 1.0948
C -0.4698 2.7413 -0.8124
C -1.0654 1.6294 0.0336
C 0.0593 -0.5909 0.2041
O -2.0685 0.9661 -0.6672

Vibrational wavenumbers, cm⁻¹: 28, 34, 72, 89, 132, 188, 219, 248, 256, 308, 340, 406, 438, 447, 522, 583, 615, 702, 743, 750, 835, 869, 894, 978, 1004, 1031, 1083, 1189, 1196, 1243, 1252, 1278, 1322, 1351, 1377, 1397, 1429, 1690, 1780, 1784, 2959, 2992, 3163, 3218, 3718
Zero-point energy: 68.8 kcal/mol
Entropy at 298.15 K (vibrations below 60 cm^-1 counted as 60): 455.0 J/(mol K)
Rotational constants (GHz): 2.090, 0.388, 0.369

## O=C[C@@H](O)/C=C\C(=O)C(F)(F)F, C6H5F3O3

17
C6H5F3O3
H -0.5152 1.8195 -1.2958
O 1.8652 1.4574 -1.8327
F -2.6285 -0.8655 2.2106
F -0.9222 -1.6123 3.2983
H 0.4740 -1.6167 -1.5010
C -0.1627 0.9954 -0.6881
C -1.3488 -0.6351 2.5250
H 1.7536 0.1662 -0.2269
H 2.0726 1.0608 -2.6906
C -0.9257 0.5630 0.3275
C 1.1824 0.4756 -1.1082
H -1.8671 1.0514 0.5356
O 0.4087 -1.2768 1.0516
C 0.9995 -0.7719 -1.9621
O 1.4245 -0.8060 -3.0904
F -1.2992 0.5088 3.2132
C -0.5113 -0.5138 1.2343

Vibrational wavenumbers, cm⁻¹: 30, 36, 80, 123, 132, 166, 212, 268, 324, 333, 367, 419, 431, 471, 529, 535, 596, 693, 736, 768, 823, 830, 876, 991, 1025, 1060, 1083, 1156, 1190, 1236, 1252, 1256, 1319, 1349, 1378, 1418, 1448, 1660, 1767, 1773, 3027, 3038, 3180, 3205, 3707
Zero-point energy: 69.0 kcal/mol
Entropy at 298.15 K (vibrations below 60 cm^-1 counted as 60): 448.8 J/(mol K)
Rotational constants (GHz): 2.210, 0.423, 0.400